# Calculated bond lengths and angles of Sc1ncc(-c2ccccc2)cn1 (gas phase, atoms numbered as in the SMILES, hydrogens last)

| bond | length (Å) |
| --- | --- |
| S1-C2 | 1.754 |
| C2:N3 | 1.334 |
| N3:C4 | 1.332 |
| C4:C5 | 1.393 |
| C5-C6 | 1.473 |
| C6:C7 | 1.397 |
| C7:C8 | 1.389 |
| C8:C9 | 1.391 |
| C9:C10 | 1.390 |
| C10:C11 | 1.389 |
| C5:C12 | 1.394 |
| C12:N13 | 1.330 |
| N13:C2 | 1.334 |
| C11:C6 | 1.397 |

| angle | value (degrees) |
| --- | --- |
| S1-C2-N3 | 118.5 |
| S1-C2-N13 | 114.6 |
| N3-C2-N13 | 126.9 |
| C2-N3-C4 | 115.7 |
| N3-C4-C5 | 123.3 |
| C4-C5-C6 | 122.6 |
| C4-C5-C12 | 115.1 |
| C6-C5-C12 | 122.3 |
| C5-C6-C7 | 120.7 |
| C5-C6-C11 | 120.4 |
| C7-C6-C11 | 118.8 |
| C6-C7-C8 | 120.5 |
| C7-C8-C9 | 120.2 |
| C8-C9-C10 | 119.7 |